## Bond strengths (calculated, gas phase, 298.15 K, from a machine-learned potential, ±0.5 kcal/mol)

### CSc1ccncc1C(C)(C)C

bond: radicals formed; bond dissociation enthalpy (kcal/mol)
C-S: methyl radical ([CH3]) + CC(C)(C)c1cnccc1[S]; 68.7
C-C: CSc1ccncc1[C](C)C + methyl radical ([CH3]); 74.4
C-S: C[S] + CC(C)(C)c1[c]ccnc1; 79.9
C-H: [CH2]Sc1ccncc1C(C)(C)C + hydrogen atom ([H]); 92.9
C-C: CSc1[c]cncc1 + tert-butyl radical (C[C](C)C); 92.9
C-H: [CH2]C(C)(C)c1cnccc1SC + hydrogen atom ([H]); 98.1
C-H: CSc1ccn[c]c1C(C)(C)C + hydrogen atom ([H]); 104.7
C-H: CSc1c[c]ncc1C(C)(C)C + hydrogen atom ([H]); 107.5
C-H: CSc1[c]cncc1C(C)(C)C + hydrogen atom ([H]); 109.3

### CSc1ccncc1C(C)=O

C-S: methyl radical ([CH3]) + CC(=O)c1cnccc1[S]; 63.5
C-C: CSc1ccncc1[C]=O + methyl radical ([CH3]); 79.7
C-S: C[S] + CC(=O)c1[c]ccnc1; 80.6
C-C: CSc1[c]cncc1 + acetyl radical (C[C]=O); 91.5
C-H: [CH2]C(=O)c1cnccc1SC + hydrogen atom ([H]); 93.2
C-H: [CH2]Sc1ccncc1C(C)=O + hydrogen atom ([H]); 93.7
C-H: CSc1ccn[c]c1C(C)=O + hydrogen atom ([H]); 105.1
C-H: CSc1c[c]ncc1C(C)=O + hydrogen atom ([H]); 107.6
C-H: CSc1[c]cncc1C(C)=O + hydrogen atom ([H]); 113.8